Geometry and vibrations (calculated, gas phase, Å, at the energy minimum):

**CS(=O)(=O)[C@@H]1C[C@@H](O[C@@]23CCCCC[C@@H]2C3)CCO1, C14H24O4S**

43
CS(=O)(=O)[C@@H]1C[C@@H](O[C@@]23CCCCC[C@@H]2C3)CCO1 C14H24O4S
O -3.5434 -1.2032 -0.8270
H 1.5121 2.3498 -1.9584
H -0.7841 1.1589 2.0111
H 0.9222 0.0757 -2.7024
C 0.4604 2.0714 -2.0303
C -0.4329 -0.9817 2.1815
O -1.0643 0.5021 -3.0839
H 3.0096 -0.2152 0.5964
C -0.0581 1.6678 -0.6565
H 0.5717 1.2148 -4.0184
H 0.9409 -1.8544 0.7913
C 0.0513 0.4773 2.1849
H 2.3021 -0.0449 3.5805
H 1.6694 -2.2878 3.7209
H 3.7228 -0.8097 2.9332
H 0.2128 -2.9996 1.8902
H -0.1042 2.9326 -2.3914
C 2.6624 -0.6394 2.7409
H -2.4276 -2.4855 -3.0388
H -0.0091 2.5147 0.0319
C -1.4960 1.1711 -0.7870
H 2.6958 2.2276 0.6794
O -4.0274 0.5838 -2.4829
C 0.2995 0.9215 -3.0082
C 1.9158 -1.9877 2.6996
C 2.2807 1.6579 1.4981
H -2.6830 -1.1617 -4.2273
C 0.6528 -2.0019 1.8342
C -3.0754 -1.6720 -3.3536
H -0.8625 -1.2119 3.1592
H -0.9542 -0.8029 -1.4808
C 2.4911 0.1559 1.4716
H -4.0847 -2.0347 -3.5329
H 2.2788 2.1549 2.4588
O 0.7768 0.6158 -0.1740
H -2.1455 1.9824 -1.1200
C -1.5240 0.0669 -1.8290
C 1.1448 0.7246 1.1770
H 0.4391 0.7396 3.1682
S -3.2117 -0.5062 -2.0380
H 2.5865 -2.7566 2.3107
H -1.2431 -1.1001 1.4588
H -1.8682 0.7902 0.1621

Vibrational wavenumbers, cm⁻¹: 24, 32, 44, 73, 97, 108, 134, 160, 185, 193, 205, 241, 261, 273, 286, 312, 322, 351, 361, 376, 388, 432, 457, 477, 498, 514, 529, 546, 564, 596, 659, 745, 755, 775, 799, 805, 826, 857, 864, 870, 904, 921, 925, 932, 938, 960, 973, 985, 990, 1024, 1027, 1042, 1043, 1058, 1066, 1084, 1097, 1109, 1110, 1128, 1149, 1154, 1180, 1191, 1214, 1218, 1239, 1255, 1276, 1285, 1286, 1299, 1304, 1316, 1346, 1352, 1354, 1363, 1375, 1379, 1380, 1382, 1385, 1392, 1396, 1409, 1420, 1434, 1457, 1466, 1468, 1483, 1485, 1494, 1499, 1501, 1505, 1511, 1525, 3017, 3026, 3028, 3030, 3036, 3041, 3047, 3052, 3052, 3061, 3064, 3066, 3066, 3081, 3086, 3103, 3104, 3126, 3130, 3131, 3157, 3169, 3184, 3225
Zero-point energy: 235.2 kcal/mol
Entropy at 298.15 K (vibrations below 60 cm^-1 counted as 60): 574.0 J/(mol K)
Rotational constants (GHz): 0.616, 0.215, 0.183

**CS(=O)(=O)[C@@H]1C[C@@H](O[C@]23CCCCC[C@@H]2C3)CCO1, C14H24O4S**

43
CS(=O)(=O)[C@@H]1C[C@@H](O[C@]23CCCCC[C@@H]2C3)CCO1 C14H24O4S
H -2.9496 2.4279 2.8589
O 1.0443 -3.3839 -0.5546
C 0.9086 -1.6418 1.1540
C 2.1142 -3.4299 -3.4100
H 1.5113 -1.0767 1.8659
O -0.5621 0.1854 0.9124
H -0.9664 -0.8963 -1.6288
C 0.2541 -0.6996 0.1670
C -0.0757 3.3585 1.8230
H 1.3404 1.9699 0.9937
C 0.2769 -2.6382 -1.4554
S 1.2935 -1.9861 -2.8109
C -2.2379 1.9128 0.9090
H -0.7564 2.9287 -1.0153
C -1.1696 1.2092 0.1481
H 1.3096 3.5193 0.1835
C 1.7900 -2.6227 0.4090
H -3.0777 1.3193 -1.0583
H -0.0855 1.5505 2.9752
C -0.1931 2.1447 -0.5060
H -2.3653 2.9286 0.5588
C 0.6706 2.7469 0.6160
H 2.7479 -3.0860 -4.2241
H 1.3744 -4.1359 -3.7760
H 2.2084 -3.3693 1.0783
C -2.6181 0.9206 -0.1649
H 2.7087 -3.8567 -2.6084
H 0.6772 3.9068 2.3935
C -2.1511 1.8381 2.4063
C -0.7604 2.3918 2.8175
H -0.3785 -3.3490 -1.9609
O 0.3905 -1.5139 -3.8224
H -2.9481 -0.0650 0.1286
H -0.8526 2.9050 3.7765
O 2.2940 -1.0991 -2.2803
H -0.7851 4.1147 1.4755
H -1.3835 -1.9830 -0.3014
H 1.0333 -0.1414 -0.3588
H 0.1340 -2.1743 1.7099
H -2.2585 0.8154 2.7634
H 2.6039 -2.0977 -0.0935
C -0.5521 -1.5180 -0.8352
H 0.4416 1.6704 -1.2586

Vibrational wavenumbers, cm⁻¹: 17, 41, 48, 68, 103, 136, 149, 178, 180, 191, 219, 241, 264, 272, 286, 323, 335, 343, 362, 378, 407, 433, 455, 466, 478, 489, 520, 536, 551, 602, 672, 734, 741, 757, 783, 792, 832, 839, 858, 863, 902, 908, 923, 932, 946, 960, 969, 979, 993, 1004, 1028, 1036, 1052, 1056, 1078, 1085, 1101, 1106, 1139, 1147, 1155, 1166, 1190, 1209, 1227, 1230, 1248, 1266, 1268, 1281, 1287, 1299, 1305, 1330, 1333, 1346, 1348, 1350, 1364, 1370, 1374, 1376, 1380, 1388, 1412, 1424, 1427, 1444, 1456, 1465, 1479, 1479, 1486, 1495, 1496, 1502, 1507, 1511, 1519, 3022, 3027, 3034, 3038, 3042, 3045, 3049, 3056, 3058, 3064, 3065, 3070, 3076, 3083, 3086, 3102, 3106, 3111, 3129, 3135, 3154, 3170, 3184, 3231
Zero-point energy: 235.3 kcal/mol
Entropy at 298.15 K (vibrations below 60 cm^-1 counted as 60): 570.1 J/(mol K)
Rotational constants (GHz): 0.727, 0.199, 0.190